Bond dissociation enthalpies (calculated, gas phase, 298.15 K, ±0.6 kcal/mol)

O=CC=COC(F)(F)F

{"bond": "C-O", "radicals_formed": "[O]C=CC=O + F[C](F)F", "bond_dissociation_enthalpy_kcal_per_mol": 80.3}
{"bond": "C-H", "radicals_formed": "O=[C]C=COC(F)(F)F + [H] (hydrogen atom)", "bond_dissociation_enthalpy_kcal_per_mol": 90.1}
{"bond": "C-C", "radicals_formed": "[CH]=O (formyl radical) + [CH]=COC(F)(F)F", "bond_dissociation_enthalpy_kcal_per_mol": 99.9}
{"bond": "C-O", "radicals_formed": "[CH]=CC=O + [O]C(F)(F)F", "bond_dissociation_enthalpy_kcal_per_mol": 110.0}
{"bond": "C-H", "radicals_formed": "O=CC=[C]OC(F)(F)F + [H] (hydrogen atom)", "bond_dissociation_enthalpy_kcal_per_mol": 113.3}
{"bond": "C-H", "radicals_formed": "O=C[C]=COC(F)(F)F + [H] (hydrogen atom)", "bond_dissociation_enthalpy_kcal_per_mol": 116.2}
{"bond": "C-F", "radicals_formed": "O=CC=CO[C](F)F + [F] (fluorine atom)", "bond_dissociation_enthalpy_kcal_per_mol": 127.8}

COC(CCl)(CC(F)(F)F)OC

{"bond": "C-O", "radicals_formed": "C[O] (methoxy radical) + CO[C](CCl)CC(F)(F)F", "bond_dissociation_enthalpy_kcal_per_mol": 84.1}
{"bond": "C-C", "radicals_formed": "CO[C](CC(F)(F)F)OC + [CH2]Cl", "bond_dissociation_enthalpy_kcal_per_mol": 84.6}
{"bond": "C-Cl", "radicals_formed": "[CH2]C(CC(F)(F)F)(OC)OC + [Cl] (chlorine atom)", "bond_dissociation_enthalpy_kcal_per_mol": 84.9}
{"bond": "C-C", "radicals_formed": "CO[C](CCl)OC + [CH2]C(F)(F)F", "bond_dissociation_enthalpy_kcal_per_mol": 85.6}
{"bond": "C-O", "radicals_formed": "[CH3] (methyl radical) + COC([O])(CCl)CC(F)(F)F", "bond_dissociation_enthalpy_kcal_per_mol": 86.2}
{"bond": "C-H", "radicals_formed": "[CH2]OC(CCl)(CC(F)(F)F)OC + [H] (hydrogen atom)", "bond_dissociation_enthalpy_kcal_per_mol": 97.6}
{"bond": "C-H", "radicals_formed": "COC([CH]Cl)(CC(F)(F)F)OC + [H] (hydrogen atom)", "bond_dissociation_enthalpy_kcal_per_mol": 98.1}
{"bond": "C-C", "radicals_formed": "[CH2]C(CCl)(OC)OC + F[C](F)F", "bond_dissociation_enthalpy_kcal_per_mol": 99.8}
{"bond": "C-H", "radicals_formed": "COC([CH]C(F)(F)F)(CCl)OC + [H] (hydrogen atom)", "bond_dissociation_enthalpy_kcal_per_mol": 103.6}
{"bond": "C-F", "radicals_formed": "COC(CCl)(C[C](F)F)OC + [F] (fluorine atom)", "bond_dissociation_enthalpy_kcal_per_mol": 126.2}

CC(=O)COc1cccc(C=O)c1

{"bond": "C-O", "radicals_formed": "[CH2]C(C)=O + [O]c1cccc(C=O)c1", "bond_dissociation_enthalpy_kcal_per_mol": 60.9}
{"bond": "C-C", "radicals_formed": "C[C]=O (acetyl radical) + [CH2]Oc1cccc(C=O)c1", "bond_dissociation_enthalpy_kcal_per_mol": 80.0}
{"bond": "C-C", "radicals_formed": "[CH3] (methyl radical) + O=[C]COc1cccc(C=O)c1", "bond_dissociation_enthalpy_kcal_per_mol": 86.0}
{"bond": "C-H", "radicals_formed": "CC(=O)[CH]Oc1cccc(C=O)c1 + [H] (hydrogen atom)", "bond_dissociation_enthalpy_kcal_per_mol": 87.0}
{"bond": "C-H", "radicals_formed": "CC(=O)COc1cccc([C]=O)c1 + [H] (hydrogen atom)", "bond_dissociation_enthalpy_kcal_per_mol": 91.4}
{"bond": "C-H", "radicals_formed": "[CH2]C(=O)COc1cccc(C=O)c1 + [H] (hydrogen atom)", "bond_dissociation_enthalpy_kcal_per_mol": 95.9}
{"bond": "C-C", "radicals_formed": "CC(=O)COc1c[c]ccc1 + [CH]=O (formyl radical)", "bond_dissociation_enthalpy_kcal_per_mol": 98.9}
{"bond": "C-O", "radicals_formed": "CC(=O)C[O] + O=Cc1c[c]ccc1", "bond_dissociation_enthalpy_kcal_per_mol": 101.1}
{"bond": "C-H", "radicals_formed": "CC(=O)COc1c[c]cc(C=O)c1 + [H] (hydrogen atom)", "bond_dissociation_enthalpy_kcal_per_mol": 113.1}
{"bond": "C-H", "radicals_formed": "CC(=O)COc1[c]ccc(C=O)c1 + [H] (hydrogen atom)", "bond_dissociation_enthalpy_kcal_per_mol": 113.5}
{"bond": "C-H", "radicals_formed": "CC(=O)COc1[c]c(C=O)ccc1 + [H] (hydrogen atom)", "bond_dissociation_enthalpy_kcal_per_mol": 113.9}
{"bond": "C-H", "radicals_formed": "CC(=O)COc1cc[c]c(C=O)c1 + [H] (hydrogen atom)", "bond_dissociation_enthalpy_kcal_per_mol": 114.5}

NC(=O)c1cnc(C(F)(F)F)nc1

{"bond": "C-N", "radicals_formed": "[NH2] (amino radical) + O=[C]c1cnc(C(F)(F)F)nc1", "bond_dissociation_enthalpy_kcal_per_mol": 99.9}
{"bond": "C-C", "radicals_formed": "N[C]=O + FC(F)(F)c1nc[c]cn1", "bond_dissociation_enthalpy_kcal_per_mol": 100.8}
{"bond": "C-C", "radicals_formed": "NC(=O)c1cn[c]nc1 + F[C](F)F", "bond_dissociation_enthalpy_kcal_per_mol": 103.0}
{"bond": "C-H", "radicals_formed": "NC(=O)c1[c]nc(C(F)(F)F)nc1 + [H] (hydrogen atom)", "bond_dissociation_enthalpy_kcal_per_mol": 105.3}
{"bond": "N-H", "radicals_formed": "[NH]C(=O)c1cnc(C(F)(F)F)nc1 + [H] (hydrogen atom)", "bond_dissociation_enthalpy_kcal_per_mol": 111.5}
{"bond": "C-F", "radicals_formed": "NC(=O)c1cnc([C](F)F)nc1 + [F] (fluorine atom)", "bond_dissociation_enthalpy_kcal_per_mol": 116.2}